Calculated proton affinities (gas phase, 298.15 K, ±1.8 kJ/mol)

COC[SiH2]CNC(C)=O

{"ion_formed": "COC[SiH2]CNC(C)=[OH+]", "atom": "O", "proton_affinity_kj_per_mol": 946.3}

CO[SiH2]CC#N

{"ion_formed": "CO[SiH2]CC#[NH+]", "atom": "N", "proton_affinity_kj_per_mol": 818.1}
{"ion_formed": "C[OH+][SiH2]CC#N", "atom": "O", "proton_affinity_kj_per_mol": 782.4}

CO[SiH2]CC(=O)O

{"ion_formed": "CO[SiH2]CC(O)=[OH+]", "atom": "O", "proton_affinity_kj_per_mol": 858.1}